**Computed conformers (gas phase, atoms numbered as in the SMILES, hydrogens last, ±0.1 kcal/mol)**

**CS(=O)(=O)[C@H]1CCC[C@@H]1CN**

conformer,shape,relative energy (kcal/mol)
1,C1-S2-C5-C6 66°; C8-C9-C10-N11 -166°; C9-C10-N11-H25 -49°,0.00
2,C1-S2-C5-C6 67°; C8-C9-C10-N11 171°; C9-C10-N11-H25 -68°,1.03
3,C1-S2-C5-C6 70°; C8-C9-C10-N11 61°; C9-C10-N11-H25 -176°,1.04
4,C1-S2-C5-C6 -179°; C8-C9-C10-N11 -63°; C9-C10-N11-H25 77°,1.26
5,C1-S2-C5-C6 -78°; C8-C9-C10-N11 165°; C9-C10-N11-H25 81°; hydrogen bond N11-H···O4 2.10 Å,1.50

**CCCC(=O)/C=C/COC(C)=O**

conformer,shape,relative energy (kcal/mol)
1,C1-C2-C3-C4 180°; C2-C3-C4-O5 2°; C3-C4-C6-C7 0°; C6-C7-C8-O9 -119°; C7-C8-O9-C10 -79°,0.00
2,C1-C2-C3-C4 72°; C2-C3-C4-O5 7°; C3-C4-C6-C7 -1°; C6-C7-C8-O9 118°; C7-C8-O9-C10 78°,0.08
3,C1-C2-C3-C4 180°; C2-C3-C4-O5 1°; C3-C4-C6-C7 1°; C6-C7-C8-O9 -1°; C7-C8-O9-C10 180°,0.16
4,C1-C2-C3-C4 72°; C2-C3-C4-O5 8°; C3-C4-C6-C7 -2°; C6-C7-C8-O9 -1°; C7-C8-O9-C10 -180°,0.22
5,C1-C2-C3-C4 72°; C2-C3-C4-O5 10°; C3-C4-C6-C7 0°; C6-C7-C8-O9 -128°; C7-C8-O9-C10 -177°,0.51

**C(=C/c1ccc2ocnc2c1)/c1ccccc1**

conformer,shape,relative energy (kcal/mol)
1,C1-C2-C3-C4 40°; C2-C1-C12-C13 -142°,0.00
2,C1-C2-C3-C4 144°; C2-C1-C12-C13 -41°,0.22
3,C1-C2-C3-C4 -143°; C2-C1-C12-C13 -140°,0.22

**O/N=C/c1nnc(Cl)o1**

conformer,shape,relative energy (kcal/mol)
1,H10-O1-N2-C3 -180°; N2-C3-C4-N5 180°,0.00
2,H10-O1-N2-C3 -180°; N2-C3-C4-N5 0°,2.63

**O/N=C\c1nnc(Cl)o1**

conformer,shape,relative energy (kcal/mol)
1,H10-O1-N2-C3 0°; N2-C3-C4-N5 0°; hydrogen bond O1-H···N5 1.83 Å,0.00
2,H10-O1-N2-C3 180°; N2-C3-C4-N5 -180°,0.53
3,H10-O1-N2-C3 -180°; N2-C3-C4-N5 -1°,2.02

**C#CCCC(=N)OCC(=O)O**

conformer,shape,relative energy (kcal/mol)
1,C2-C3-C4-C5 71°; C3-C4-C5-N6 -87°; C4-C5-O7-C8 -168°; C5-O7-C8-C9 73°; O7-C8-C9-O10 9°,0.00
2,C2-C3-C4-C5 60°; C3-C4-C5-N6 -125°; C4-C5-O7-C8 177°; C5-O7-C8-C9 -73°; O7-C8-C9-O10 -13°,0.02
3,C2-C3-C4-C5 59°; C3-C4-C5-N6 -117°; C4-C5-O7-C8 172°; C5-O7-C8-C9 83°; O7-C8-C9-O10 118°; hydrogen bond O11-H···N6 1.79 Å,0.21
4,C2-C3-C4-C5 178°; C3-C4-C5-N6 -120°; C4-C5-O7-C8 176°; C5-O7-C8-C9 -73°; O7-C8-C9-O10 -10°,0.32
5,C2-C3-C4-C5 -179°; C3-C4-C5-N6 -107°; C4-C5-O7-C8 -175°; C5-O7-C8-C9 71°; O7-C8-C9-O10 -168°,0.73